Computed deprotonation enthalpies (isolated molecules, 298.15 K, ±0.02 eV)

C#Cc1nccc(CC)n1

ion formed	atom	deprotonation enthalpy (eV)
[C-]#Cc1nccc(CC)n1	C	15.961

CS(=O)(=O)C1CCCC(CO)N1

ion formed	atom	deprotonation enthalpy (eV)
CS(=O)(=O)C1CCCC(CO)[N-]1	N	15.605
[CH2-]S(=O)(=O)C1CCCC(CO)N1	C	15.660
CS(=O)(=O)C1CCCC(C[O-])N1	O	15.738
CS(=O)(=O)[C-]1CCCC(CO)N1	C	15.928